## Calculated conformers (gas phase, atoms numbered as in the SMILES, hydrogens last, ±0.4 kJ/mol)

### C=C[C@H](CC#N)N/C=C/c1cccs1

conformer,shape,relative energy (kJ/mol)
1,C1-C2-C3-C4 -112°; C2-C3-C4-C5 72°; C2-C3-N7-C8 -157°; C3-N7-C8-C9 -11°; C8-C9-C10-C11 180°,0.00
2,C1-C2-C3-C4 -114°; C2-C3-C4-C5 -178°; C2-C3-N7-C8 -61°; C3-N7-C8-C9 -145°; C8-C9-C10-C11 -175°,0.46
3,C1-C2-C3-C4 -122°; C2-C3-C4-C5 -64°; C2-C3-N7-C8 -67°; C3-N7-C8-C9 148°; C8-C9-C10-C11 179°,0.90
4,C1-C2-C3-C4 0°; C2-C3-C4-C5 71°; C2-C3-N7-C8 -166°; C3-N7-C8-C9 13°; C8-C9-C10-C11 176°,0.99
5,C1-C2-C3-C4 -117°; C2-C3-C4-C5 -65°; C2-C3-N7-C8 -70°; C3-N7-C8-C9 -14°; C8-C9-C10-C11 -9°,3.44

### O=C(/C=C/Oc1ccccc1)OCC1CCC1

conformer,shape,relative energy (kJ/mol)
1,O1-C2-C3-C4 -1°; C3-C4-O5-C6 -165°; C4-O5-C6-C7 -147°; O1-C2-O12-C13 0°; C2-O12-C13-C14 -83°,0.00
2,O1-C2-C3-C4 -1°; C3-C4-O5-C6 -164°; C4-O5-C6-C7 34°; O1-C2-O12-C13 0°; C2-O12-C13-C14 178°,0.01
3,O1-C2-C3-C4 1°; C3-C4-O5-C6 -163°; C4-O5-C6-C7 33°; O1-C2-O12-C13 0°; C2-O12-C13-C14 -176°,0.07
4,O1-C2-C3-C4 177°; C3-C4-O5-C6 161°; C4-O5-C6-C7 -34°; O1-C2-O12-C13 -1°; C2-O12-C13-C14 178°,2.41
5,O1-C2-C3-C4 177°; C3-C4-O5-C6 159°; C4-O5-C6-C7 -32°; O1-C2-O12-C13 0°; C2-O12-C13-C14 176°,2.67

### O=C(/C=C\Oc1ccccc1)OCC1CCC1

conformer,shape,relative energy (kJ/mol)
1,O1-C2-C3-C4 167°; C3-C4-O5-C6 163°; C4-O5-C6-C7 149°; O1-C2-O12-C13 -3°; C2-O12-C13-C14 178°,0.00
2,O1-C2-C3-C4 -178°; C3-C4-O5-C6 162°; C4-O5-C6-C7 146°; O1-C2-O12-C13 2°; C2-O12-C13-C14 176°,0.89
3,O1-C2-C3-C4 -1°; C3-C4-O5-C6 166°; C4-O5-C6-C7 146°; O1-C2-O12-C13 -1°; C2-O12-C13-C14 -83°,1.11
4,O1-C2-C3-C4 -2°; C3-C4-O5-C6 -163°; C4-O5-C6-C7 36°; O1-C2-O12-C13 -1°; C2-O12-C13-C14 -83°,1.24
5,O1-C2-C3-C4 -172°; C3-C4-O5-C6 -164°; C4-O5-C6-C7 -144°; O1-C2-O12-C13 2°; C2-O12-C13-C14 84°,1.92